# Calculated conformers (isolated molecules, atoms numbered as in the SMILES, hydrogens last, ±0.004 eV)

## COC[C@H]1CC[C@H]([N+](=O)[O-])CC1

| conformer | shape | relative energy (eV) |
| --- | --- | --- |
| 1 | C1-O2-C3-C4 179°; O2-C3-C4-C5 176°; C6-C7-N8-O9 120°; C3 on C4 equatorial; N8 on C7 equatorial | 0.000 |
| 2 | C1-O2-C3-C4 -180°; O2-C3-C4-C5 -62°; C6-C7-N8-O9 -61°; C3 on C4 equatorial; N8 on C7 equatorial | 0.001 |
| 3 | C1-O2-C3-C4 72°; O2-C3-C4-C5 56°; C6-C7-N8-O9 118°; C3 on C4 equatorial; N8 on C7 equatorial | 0.049 |
| 4 | C1-O2-C3-C4 180°; O2-C3-C4-C5 -64°; C6-C7-N8-O9 116°; C3 on C4 axial; N8 on C7 axial | 0.149 |

## C=CO[C@@H](/C=C\CC#N)C(C)=O

| conformer | shape | relative energy (eV) |
| --- | --- | --- |
| 1 | C1-C2-O3-C4 3°; C2-O3-C4-C5 169°; O3-C4-C5-C6 -163°; C5-C6-C7-C8 136°; O3-C4-C10-C11 -33° | 0.000 |
| 2 | C1-C2-O3-C4 1°; C2-O3-C4-C5 169°; O3-C4-C5-C6 7°; C5-C6-C7-C8 80°; O3-C4-C10-C11 -30° | 0.047 |
| 3 | C1-C2-O3-C4 3°; C2-O3-C4-C5 169°; O3-C4-C5-C6 19°; C5-C6-C7-C8 105°; O3-C4-C10-C11 -33° | 0.057 |
| 4 | C1-C2-O3-C4 159°; C2-O3-C4-C5 166°; O3-C4-C5-C6 -163°; C5-C6-C7-C8 132°; O3-C4-C10-C11 -32° | 0.098 |
| 5 | C1-C2-O3-C4 1°; C2-O3-C4-C5 167°; O3-C4-C5-C6 48°; C5-C6-C7-C8 139°; O3-C4-C10-C11 162° | 0.118 |

## C=C/C=N\c1ccncc1

| conformer | shape | relative energy (eV) |
| --- | --- | --- |
| 1 | C1-C2-C3-N4 -180°; C3-N4-C5-C6 92° | 0.000 |
| 2 | C1-C2-C3-N4 -23°; C3-N4-C5-C6 107° | 0.169 |

18
C=C/C=N\c1ccncc1 conformer 1, 0.000 eV
C -3.2095 0.2771 -0.8511
C -1.9517 0.1523 -0.4153
C -1.6689 -0.0504 1.0041
N -0.5233 -0.1807 1.5529
C 0.6363 -0.1337 0.7623
C 1.3056 1.0677 0.5429
C 2.4798 1.0472 -0.1972
N 3.0240 -0.0577 -0.7148
C 2.3740 -1.2017 -0.4840
C 1.1948 -1.2985 0.2418
H -3.4350 0.4285 -1.8959
H -4.0427 0.2294 -0.1620
H -1.1163 0.1995 -1.1009
H -2.5330 -0.0948 1.6638
H 0.9164 1.9931 0.9423
H 3.0118 1.9709 -0.3859
H 2.8202 -2.0937 -0.9051
H 0.7176 -2.2544 0.4022

18
C=C/C=N\c1ccncc1 conformer 2, 0.169 eV
C -2.1343 0.4676 -0.3330
C -1.8080 1.5544 0.3749
C -0.4667 2.1432 0.5345
N 0.6889 1.6157 0.4162
C 0.8691 0.2560 0.1350
C 1.2997 -0.1529 -1.1254
C 1.5219 -1.5051 -1.3434
N 1.3696 -2.4530 -0.4138
C 0.9849 -2.0378 0.7966
C 0.7265 -0.7146 1.1241
H -3.1669 0.1569 -0.3992
H -1.4036 -0.1208 -0.8660
H -2.5976 2.1174 0.8582
H -0.4661 3.1967 0.8040
H 1.4502 0.5704 -1.9139
H 1.8430 -1.8460 -2.3194
H 0.8730 -2.8085 1.5486
H 0.4165 -0.4395 2.1220

## O=C(CCCO)c1nsnc1C(=O)N(C(F)F)[C@@]1(Br)CC[C@@H]1O

| conformer | shape | relative energy (eV) |
| --- | --- | --- |
| 1 | O1-C2-C3-C4 102°; C2-C3-C4-C5 -178°; C3-C4-C5-O6 59°; C4-C5-O6-H30 66°; O1-C2-C7-N8 174° | 0.000 |
| 2 | O1-C2-C3-C4 -3°; C2-C3-C4-C5 175°; C3-C4-C5-O6 -60°; C4-C5-O6-H30 -70°; O1-C2-C7-N8 157°; hydrogen bond O23-H···O13 2.06 Å | 0.008 |
| 3 | O1-C2-C3-C4 1°; C2-C3-C4-C5 71°; C3-C4-C5-O6 175°; C4-C5-O6-H30 170°; O1-C2-C7-N8 152°; hydrogen bond O23-H···O13 2.05 Å | 0.037 |
| 4 | O1-C2-C3-C4 100°; C2-C3-C4-C5 177°; C3-C4-C5-O6 -59°; C4-C5-O6-H30 -61°; O1-C2-C7-N8 -177° | 0.053 |
| 5 | O1-C2-C3-C4 -86°; C2-C3-C4-C5 -67°; C3-C4-C5-O6 -60°; C4-C5-O6-H30 79°; O1-C2-C7-N8 -178°; hydrogen bond O6-H···N8 2.13 Å | 0.075 |

## O=C(CCCO)c1nsnc1C(=O)N(C(F)F)[C@@]1(Br)CC[C@H]1O

| conformer | shape | relative energy (eV) |
| --- | --- | --- |
| 1 | O1-C2-C3-C4 109°; C2-C3-C4-C5 -46°; C3-C4-C5-O6 71°; C4-C5-O6-H30 74°; O1-C2-C7-N8 -177°; hydrogen bond O23-H···O1 2.04 Å | 0.000 |
| 2 | O1-C2-C3-C4 103°; C2-C3-C4-C5 179°; C3-C4-C5-O6 178°; C4-C5-O6-H30 65°; O1-C2-C7-N8 167°; hydrogen bond O23-H···O1 2.13 Å | 0.039 |
| 3 | O1-C2-C3-C4 7°; C2-C3-C4-C5 74°; C3-C4-C5-O6 -179°; C4-C5-O6-H30 69°; O1-C2-C7-N8 176°; hydrogen bond O23-H···O13 2.11 Å | 0.060 |
| 4 | O1-C2-C3-C4 -87°; C2-C3-C4-C5 51°; C3-C4-C5-O6 51°; C4-C5-O6-H30 -82°; O1-C2-C7-N8 175°; hydrogen bond O6-H···O1 2.24 Å; hydrogen bond O23-H···O13 2.05 Å | 0.082 |

## CC(C)(C)[C@@H]1CCC[C@H](C=O)N1

| conformer | shape | relative energy (eV) |
| --- | --- | --- |
| 1 | C1-C2-C5-C6 -177°; C8-C9-C10-O11 -138°; C2 on C5 equatorial; C10 on C9 equatorial | 0.000 |
| 2 | C1-C2-C5-C6 59°; C8-C9-C10-O11 102°; C2 on C5 equatorial; C10 on C9 equatorial | 0.032 |
| 3 | C1-C2-C5-C6 -53°; C8-C9-C10-O11 9°; C2 on C5 equatorial; C10 on C9 equatorial | 0.052 |
| 4 | C1-C2-C5-C6 175°; C8-C9-C10-O11 -135° | 0.218 |
| 5 | C1-C2-C5-C6 -64°; C8-C9-C10-O11 -128°; hydrogen bond N12-H···O11 2.27 Å | 0.258 |